Enthalpies of homolysis, computed (gas phase, 298.15 K, some bonds left out, from a machine-learned potential, ±2 kJ/mol)

C=C(C)C(C)Br:

| bond | radicals formed | enthalpy of homolysis (kJ/mol) |
| --- | --- | --- |
| C-H | [CH]=C(C)C(C)Br + [H] (hydrogen atom) | 470 |
| C-C | C=[C]C(C)Br + [CH3] (methyl radical) | 425 |
| C-H | [CH2]C(Br)C(=C)C + [H] (hydrogen atom) | 416 |
| C-C | C=[C]C + C[CH]Br | 408 |
| C-H | [CH2]C(=C)C(C)Br + [H] (hydrogen atom) | 375 |
| C-H | C=C(C)[C](C)Br + [H] (hydrogen atom) | 362 |
| C-C | C=C(C)[CH]Br + [CH3] (methyl radical) | 324 |
| C-Br | C=C(C)[CH]C + [Br] (bromine atom) | 244 |

CNC1CC(C(=O)OC)NC1N:

| bond | radicals formed | enthalpy of homolysis (kJ/mol) |
| --- | --- | --- |
| N-H | CNC1CC(C(=O)OC)NC1[NH] + [H] (hydrogen atom) | 422 |
| C-O | CNC1CC([C]=O)NC1N + C[O] (methoxy radical) | 420 |
| C-H | CNC1[CH]C(C(=O)OC)NC1N + [H] (hydrogen atom) | 418 |
| C-H | [CH2]OC(=O)C1CC(NC)C(N)N1 + [H] (hydrogen atom) | 415 |
| N-H | CNC1CC(C(=O)OC)[N]C1N + [H] (hydrogen atom) | 402 |
| N-H | C[N]C1CC(C(=O)OC)NC1N + [H] (hydrogen atom) | 395 |
| C-H | CNC1CC(C(=O)OC)N[C]1N + [H] (hydrogen atom) | 387 |
| C-H | CN[C]1CC(C(=O)OC)NC1N + [H] (hydrogen atom) | 384 |
| C-H | [CH2]NC1CC(C(=O)OC)NC1N + [H] (hydrogen atom) | 383 |
| C-C | CNC1C[CH]NC1N + CO[C]=O | 359 |
| C-N | C[NH] + COC(=O)C1C[CH]C(N)N1 | 344 |
| C-N | CNC1[CH]NC(C(=O)OC)C1 + [NH2] (amino radical) | 344 |
| C-N | [CH3] (methyl radical) + COC(=O)C1CC([NH])C(N)N1 | 343 |
| C-H | CNC1C[C](C(=O)OC)NC1N + [H] (hydrogen atom) | 332 |

C[Si](C)(C)OC=CS:

| bond | radicals formed | enthalpy of homolysis (kJ/mol) |
| --- | --- | --- |
| C-O | C[Si](C)(C)[O] + [CH]=CS | 468 |
| C-H | C[Si](C)(C)O[C]=CS + [H] (hydrogen atom) | 451 |
| C-H | C[Si](C)(C)OC=[C]S + [H] (hydrogen atom) | 442 |
| C-H | [CH2][Si](C)(C)OC=CS + [H] (hydrogen atom) | 424 |
| C-Si | [CH3] (methyl radical) + C[Si](C)OC=CS | 396 |
| O-Si | C[Si](C)C + [O]C=CS | 375 |
| C-S | [CH]=CO[Si](C)(C)C + [SH] (sulfanyl radical) | 372 |
| S-H | C[Si](C)(C)OC=C[S] + [H] (hydrogen atom) | 320 |

ClC(CCc1ccncc1)C1CCC1:

| bond | radicals formed | enthalpy of homolysis (kJ/mol) |
| --- | --- | --- |
| C-H | ClC(CCc1[c]cncc1)C1CCC1 + [H] (hydrogen atom) | 472 |
| C-H | ClC(CCc1c[c]ncc1)C1CCC1 + [H] (hydrogen atom) | 449 |
| C-C | [CH2]CC(Cl)C1CCC1 + [c]1ccncc1 | 435 |
| C-H | ClC(CCc1ccncc1)C1[CH]CC1 + [H] (hydrogen atom) | 425 |
| C-H | ClC(CCc1ccncc1)C1C[CH]C1 + [H] (hydrogen atom) | 422 |
| C-H | ClC([CH]Cc1ccncc1)C1CCC1 + [H] (hydrogen atom) | 413 |
| C-H | ClC(CCc1ccncc1)[C]1CCC1 + [H] (hydrogen atom) | 408 |
| C-H | Cl[C](CCc1ccncc1)C1CCC1 + [H] (hydrogen atom) | 398 |
| C-C | Cl[CH]CCc1ccncc1 + [CH]1CCC1 | 381 |
| C-H | ClC(C[CH]c1ccncc1)C1CCC1 + [H] (hydrogen atom) | 376 |
| C-C | Cl[CH]C1CCC1 + [CH2]Cc1ccncc1 | 374 |
| C-Cl | [Cl] (chlorine atom) + [CH](CCc1ccncc1)C1CCC1 | 362 |
| C-C | [CH2]C(Cl)C1CCC1 + [CH2]c1ccncc1 | 333 |

C1CC(Nc2nnn[nH]2)C2NCOC2C1:

| bond | radicals formed | enthalpy of homolysis (kJ/mol) |
| --- | --- | --- |
| C-N | [NH]C1CCCC2OCNC12 + [c]1nnn[nH]1 | 485 |
| C-H | [CH]1CCC2OCNC2C1Nc1nnn[nH]1 + [H] (hydrogen atom) | 419 |
| C-H | [CH]1CCC(Nc2nnn[nH]2)C2NCOC12 + [H] (hydrogen atom) | 419 |
| C-H | [CH]1CC(Nc2nnn[nH]2)C2NCOC2C1 + [H] (hydrogen atom) | 416 |
| C-H | C1CC(Nc2nnn[nH]2)[C]2NCOC2C1 + [H] (hydrogen atom) | 400 |
| N-H | C1CC([N]c2nnn[nH]2)C2NCOC2C1 + [H] (hydrogen atom) | 396 |
| N-H | C1CC(NC2=NN=N[N]2)C2NCOC2C1 + [H] (hydrogen atom) | 395 |
| N-H | C1CC(Nc2nnn[nH]2)C2[N]COC2C1 + [H] (hydrogen atom) | 393 |
| C-H | [CH]1NC2C(Nc3nnn[nH]3)CCCC2O1 + [H] (hydrogen atom) | 392 |
| C-H | C1C[C]2OCNC2C(Nc2nnn[nH]2)C1 + [H] (hydrogen atom) | 391 |
| C-H | C1C[C](Nc2nnn[nH]2)C2NCOC2C1 + [H] (hydrogen atom) | 388 |
| C-N | [CH]1CCCC2OCNC12 + [NH]c1nnn[nH]1 | 341 |

O=CCCOc1ncnc(S(=O)(=O)c2cccc3ncsc23)n1:

| bond | radicals formed | enthalpy of homolysis (kJ/mol) |
| --- | --- | --- |
| C-H | O=CCCOc1ncnc(S(=O)(=O)c2[c]ccc3ncsc23)n1 + [H] (hydrogen atom) | 484 |
| C-H | O=CCCOc1ncnc(S(=O)(=O)c2cc[c]c3ncsc23)n1 + [H] (hydrogen atom) | 480 |
| C-H | O=CCCOc1ncnc(S(=O)(=O)c2c[c]cc3ncsc23)n1 + [H] (hydrogen atom) | 476 |
| C-O | [O]CCC=O + O=S(=O)(c1n[c]ncn1)c1cccc2ncsc12 | 471 |
| C-H | O=CCCOc1ncnc(S(=O)(=O)c2cccc3n[c]sc23)n1 + [H] (hydrogen atom) | 465 |
| C-H | O=CCCOc1n[c]nc(S(=O)(=O)c2cccc3ncsc23)n1 + [H] (hydrogen atom) | 457 |
| C-H | O=CC[CH]Oc1ncnc(S(=O)(=O)c2cccc3ncsc23)n1 + [H] (hydrogen atom) | 419 |
| C-O | [CH2]CC=O + [O]c1ncnc(S(=O)(=O)c2cccc3ncsc23)n1 | 391 |
| C-H | O=C[CH]COc1ncnc(S(=O)(=O)c2cccc3ncsc23)n1 + [H] (hydrogen atom) | 387 |
| C-H | O=[C]CCOc1ncnc(S(=O)(=O)c2cccc3ncsc23)n1 + [H] (hydrogen atom) | 375 |
| C-S | O=CCCOc1ncnc([S](=O)=O)n1 + [c]1cccc2ncsc12 | 359 |
| C-C | [CH]=O (formyl radical) + [CH2]COc1ncnc(S(=O)(=O)c2cccc3ncsc23)n1 | 350 |
| C-S | O=CCCOc1n[c]ncn1 + O=[S](=O)c1cccc2ncsc12 | 305 |